# Geometry (calculated, gas phase, Å, at the energy minimum)

## CO/C(Cc1ccc(F)cc1)=N/CCl, C10H11ClFNO

25
CO/C(Cc1ccc(F)cc1)=N/CCl C10H11ClFNO
H -3.51 0.11 1.16
C -0.12 -0.20 1.08
H 1.42 2.65 -2.81
N 1.18 0.26 -1.88
H 0.95 -1.88 1.89
H -1.47 1.31 0.38
C 1.01 0.95 -0.83
H 1.29 1.41 1.22
F -3.49 -2.16 2.38
O 0.67 2.24 -0.92
H 1.99 -0.13 0.72
C -0.02 -1.43 1.73
C 0.50 2.75 -2.24
Cl 3.26 -1.37 -1.35
C -1.38 0.35 0.88
H 1.34 -1.65 -2.65
H -1.09 -3.06 2.68
C -1.16 -2.10 2.17
C 1.13 0.52 0.61
H -0.29 2.20 -2.76
C 1.51 -1.13 -1.71
H 0.97 -1.62 -0.91
H 0.22 3.79 -2.12
C -2.39 -1.52 1.95
C -2.53 -0.30 1.31

Rotational constants (GHz): 0.896, 0.343, 0.272

## CN(C)[C@@H](Cl)CCc1ccccc1, C11H16ClN

29
CN(C)[C@@H](Cl)CCc1ccccc1 C11H16ClN
H -0.69 3.66 -2.72
H 2.48 0.50 -1.08
N 0.01 -1.35 1.42
C 0.38 0.71 -1.42
C -1.82 1.83 -2.74
C -1.82 0.49 -2.39
H -1.39 -1.65 2.99
H -0.62 0.56 1.14
C -0.71 2.62 -2.44
H 2.39 0.12 1.34
H 1.24 2.67 -1.55
Cl 0.35 0.64 3.29
C 1.55 0.13 -0.66
H 0.79 -3.24 1.75
C -0.73 -0.07 -1.73
H 1.55 -0.95 -0.76
C 0.38 2.06 -1.78
C 1.52 0.51 0.83
H -1.50 -2.77 1.61
H -0.74 -1.11 -1.45
H 1.18 -2.08 3.04
C 0.25 0.03 1.51
C 1.06 -2.21 1.95
C -1.30 -1.74 1.90
H -2.68 -0.13 -2.63
H 1.55 1.60 0.93
H -2.05 -1.10 1.44
H 2.01 -2.00 1.47
H -2.66 2.26 -3.26

Rotational constants (GHz): 1.179, 0.400, 0.374